Calculated enthalpies of homolysis (isolated molecules, 298.15 K, some bonds left out, machine-learned potential, ±2 kJ/mol)

BrN1CCC(c2ccccc2)CC1:

bond	radicals formed	enthalpy of homolysis (kJ/mol)
Br-N	[Br] (bromine atom) + c1ccc(C2CC[N]CC2)cc1	205.6
C-H	BrN1CC[C](c2ccccc2)CC1 + [H] (hydrogen atom)	371.2
C-H	BrN1C[CH]C(c2ccccc2)CC1 + [H] (hydrogen atom)	419.1
C-C	BrN1CC[CH]CC1 + [c]1ccccc1 (phenyl radical)	427.8
C-H	BrN1CCC(c2c[c]ccc2)CC1 + [H] (hydrogen atom)	470.7
C-H	BrN1CCC(c2[c]cccc2)CC1 + [H] (hydrogen atom)	470.8
C-H	BrN1CCC(c2cc[c]cc2)CC1 + [H] (hydrogen atom)	472.6

BrN1CCCCC1:

bond	radicals formed	enthalpy of homolysis (kJ/mol)
Br-N	[Br] (bromine atom) + C1CC[N]CC1	205.2
C-H	BrN1CC[CH]CC1 + [H] (hydrogen atom)	416.1
C-H	BrN1C[CH]CCC1 + [H] (hydrogen atom)	419.4